Calculated geometry and vibrations (isolated molecules, Å, at the energy minimum)

**C1C[C@H]2[C@H]3SCC[C@@H]3OC[C@H]2N1, C9H15NOS**

Vibrational wavenumbers, cm⁻¹: 64, 100, 120, 170, 206, 274, 298, 348, 381, 412, 464, 522, 543, 638, 674, 691, 722, 783, 824, 829, 836, 846, 908, 940, 971, 992, 997, 1019, 1033, 1043, 1082, 1091, 1120, 1129, 1148, 1175, 1188, 1205, 1225, 1246, 1252, 1269, 1290, 1298, 1307, 1318, 1320, 1336, 1352, 1359, 1381, 1402, 1411, 1420, 1468, 1495, 1500, 1506, 1511, 1528, 2972, 2997, 3032, 3042, 3056, 3061, 3074, 3076, 3077, 3099, 3115, 3124, 3130, 3135, 3541
Zero-point energy: 6.479 eV
Entropy at 298.15 K (vibrations below 60 cm^-1 counted as 60): 417.5 J/(mol K)
Rotational constants (GHz): 1.555, 0.664, 0.522

27
C9H15NOS
C 0.619 -0.207 -2.751
C -0.607 -0.173 -1.808
C -0.271 0.909 -0.775
C -0.737 0.683 0.653
S -2.485 0.266 0.902
C -2.125 -0.732 2.409
C -0.622 -0.624 2.676
C 0.011 -0.462 1.313
O 1.390 -0.178 1.366
C 1.909 -0.131 0.043
C 1.272 0.962 -0.815
N 1.635 0.721 -2.211
H 1.036 -1.213 -2.800
H 0.367 0.086 -3.768
H -0.756 -1.139 -1.327
H -1.528 0.057 -2.338
H -0.644 1.871 -1.133
H -0.507 1.582 1.230
H -2.719 -0.357 3.237
H -2.416 -1.760 2.207
H -0.248 -1.502 3.200
H -0.394 0.259 3.274
H -0.148 -1.382 0.731
H 1.760 -1.105 -0.440
H 2.978 0.043 0.126
H 1.649 1.931 -0.489
H 1.582 1.596 -2.714

**C1C[C@H]2[C@H]3SCC[C@@H]3OC[C@@H]2N1, C9H15NOS**

Vibrational wavenumbers, cm⁻¹: 53, 65, 91, 159, 189, 203, 289, 341, 376, 400, 458, 477, 528, 587, 627, 694, 708, 768, 822, 831, 851, 884, 920, 941, 979, 984, 1000, 1029, 1047, 1074, 1091, 1114, 1132, 1148, 1167, 1185, 1196, 1206, 1220, 1223, 1249, 1262, 1282, 1294, 1303, 1318, 1339, 1350, 1367, 1381, 1394, 1401, 1420, 1437, 1447, 1495, 1507, 1513, 1526, 1535, 2957, 3002, 3027, 3028, 3034, 3054, 3063, 3064, 3079, 3080, 3089, 3115, 3120, 3136, 3547
Zero-point energy: 6.464 eV
Entropy at 298.15 K (vibrations below 60 cm^-1 counted as 60): 429.3 J/(mol K)
Rotational constants (GHz): 1.446, 0.684, 0.494

27
C9H15NOS
C 2.901 -0.801 -0.740
C 2.261 0.210 0.237
C 0.874 -0.383 0.454
C -0.312 0.415 0.995
S -0.204 2.213 1.181
C -2.044 2.373 1.093
C -2.632 0.994 0.742
C -1.506 0.257 0.056
O -1.774 -1.103 -0.198
C -0.705 -1.757 -0.914
C 0.562 -0.916 -0.934
N 1.783 -1.647 -1.238
H 3.413 -0.282 -1.553
H 3.632 -1.433 -0.238
H 2.833 0.313 1.157
H 2.174 1.196 -0.221
H 0.985 -1.266 1.089
H -0.601 0.001 1.962
H -2.268 3.108 0.324
H -2.415 2.743 2.045
H -2.918 0.449 1.642
H -3.510 1.092 0.106
H -1.284 0.785 -0.879
H -1.055 -1.979 -1.925
H -0.496 -2.697 -0.402
H 0.426 -0.063 -1.613
H 1.880 -1.823 -2.228

**C#Cc1cccc(C(=O)NCS)c1, C10H9NOS**

Vibrational wavenumbers, cm⁻¹: 35, 52, 85, 103, 129, 168, 191, 271, 326, 337, 359, 404, 420, 463, 493, 506, 543, 582, 629, 664, 674, 692, 700, 748, 767, 823, 831, 907, 921, 953, 1009, 1015, 1046, 1072, 1109, 1151, 1185, 1219, 1274, 1303, 1318, 1341, 1346, 1448, 1464, 1510, 1544, 1627, 1647, 1733, 2167, 2705, 3103, 3170, 3193, 3194, 3208, 3216, 3462, 3633
Zero-point energy: 4.475 eV
Entropy at 298.15 K (vibrations below 60 cm^-1 counted as 60): 466.0 J/(mol K)
Rotational constants (GHz): 1.436, 0.333, 0.287

22
C10H9NOS
C 1.202 -3.522 -2.636
C 1.189 -2.409 -2.171
C 1.172 -1.090 -1.617
C 2.159 -0.163 -1.963
C 2.128 1.120 -1.433
C 1.118 1.491 -0.555
C 0.137 0.569 -0.193
C -0.922 1.027 0.757
O -1.175 2.209 0.920
N -1.603 0.049 1.424
C -2.535 0.431 2.451
S -1.773 0.992 4.006
C 0.161 -0.716 -0.727
H 1.214 -4.501 -3.048
H 2.940 -0.456 -2.651
H 2.892 1.833 -1.707
H 1.068 2.487 -0.142
H -1.157 -0.848 1.513
H -3.164 1.226 2.065
H -3.151 -0.424 2.710
H -1.288 2.126 3.487
H -0.614 -1.433 -0.492

**CC(C)c1ccc(Br)[nH]1, C7H10BrN**

Vibrational wavenumbers, cm⁻¹: 32, 101, 121, 194, 231, 253, 287, 322, 368, 390, 453, 484, 613, 646, 699, 779, 843, 894, 932, 940, 970, 989, 1050, 1079, 1139, 1141, 1195, 1252, 1282, 1343, 1345, 1404, 1418, 1432, 1459, 1491, 1498, 1501, 1512, 1518, 1621, 3029, 3031, 3052, 3099, 3106, 3123, 3125, 3247, 3271, 3678
Zero-point energy: 4.277 eV
Entropy at 298.15 K (vibrations below 60 cm^-1 counted as 60): 409.8 J/(mol K)
Rotational constants (GHz): 2.646, 0.513, 0.473

19
C7H10BrN
C 1.984 -0.520 0.528
C 1.043 0.045 -0.535
C 0.866 -0.948 -1.684
C -0.271 0.454 0.050
C -0.881 1.683 0.125
C -2.134 1.523 0.786
C -2.237 0.193 1.088
Br -3.591 -0.754 1.948
N -1.116 -0.454 0.646
H 2.958 -0.748 0.096
H 1.586 -1.446 0.947
H 2.123 0.186 1.345
H 1.486 0.959 -0.935
H 0.439 -1.885 -1.323
H 0.203 -0.549 -2.449
H 1.828 -1.180 -2.141
H -0.469 2.602 -0.255
H -2.866 2.277 1.012
H -0.953 -1.437 0.752

**CC(=O)OC/C=C\C1CCC1, C9H14O2**

Vibrational wavenumbers, cm⁻¹: 34, 48, 55, 78, 94, 126, 198, 203, 317, 345, 388, 423, 521, 556, 611, 641, 667, 762, 790, 798, 860, 913, 937, 952, 972, 984, 1001, 1010, 1040, 1056, 1072, 1077, 1108, 1190, 1204, 1239, 1249, 1256, 1267, 1274, 1281, 1290, 1312, 1351, 1393, 1415, 1457, 1481, 1483, 1488, 1491, 1502, 1517, 1709, 1794, 3052, 3056, 3066, 3068, 3091, 3101, 3115, 3124, 3125, 3138, 3142, 3151, 3168, 3180
Zero-point energy: 5.880 eV
Entropy at 298.15 K (vibrations below 60 cm^-1 counted as 60): 455.8 J/(mol K)
Rotational constants (GHz): 2.118, 0.594, 0.506

25
C9H14O2
C 0.940 3.698 1.154
C 1.033 2.281 0.671
O 0.575 1.866 -0.363
O 1.704 1.519 1.554
C 1.776 0.112 1.229
C 0.545 -0.595 1.694
C -0.380 -1.158 0.909
C -0.415 -1.200 -0.575
C -1.678 -0.640 -1.278
C -1.557 -1.783 -2.307
C -0.712 -2.553 -1.270
H 0.339 3.728 2.061
H 1.931 4.072 1.402
H 0.483 4.312 0.387
H 2.652 -0.236 1.770
H 1.939 0.002 0.162
H 0.406 -0.627 2.768
H -1.227 -1.631 1.398
H 0.465 -0.737 -1.016
H -1.630 0.390 -1.622
H -2.557 -0.772 -0.646
H -2.471 -2.248 -2.667
H -0.952 -1.480 -3.161
H -1.344 -3.177 -0.637
H 0.135 -3.141 -1.617

**NS(=O)(=O)[C@H]1CCCCS1, C5H11NO2S2**

Vibrational wavenumbers, cm⁻¹: 72, 118, 159, 206, 239, 259, 298, 340, 356, 385, 434, 458, 492, 514, 579, 641, 674, 732, 756, 830, 839, 880, 913, 953, 987, 1050, 1076, 1088, 1117, 1144, 1171, 1196, 1241, 1262, 1297, 1306, 1339, 1379, 1390, 1406, 1411, 1473, 1481, 1490, 1503, 1593, 3031, 3042, 3054, 3067, 3073, 3080, 3093, 3106, 3129, 3530, 3649
Zero-point energy: 4.673 eV
Entropy at 298.15 K (vibrations below 60 cm^-1 counted as 60): 409.8 J/(mol K)
Rotational constants (GHz): 1.676, 0.866, 0.739

21
C5H11NO2S2
N -1.221 2.583 -1.341
S 0.007 1.511 -1.282
O 0.867 1.929 -0.222
O 0.487 1.371 -2.619
C -0.726 -0.070 -0.824
C 0.311 -1.195 -0.860
C 1.297 -1.199 0.305
C 0.604 -1.285 1.660
C -0.290 -0.084 1.920
S -1.645 0.038 0.723
H -1.834 2.441 -2.130
H -1.707 2.673 -0.459
H -1.475 -0.244 -1.597
H 0.845 -1.131 -1.809
H -0.251 -2.131 -0.861
H 1.914 -0.301 0.270
H 1.963 -2.053 0.180
H 1.355 -1.333 2.451
H 0.008 -2.199 1.717
H 0.282 0.842 1.895
H -0.792 -0.162 2.883